**Bond dissociation enthalpies of CS(=O)CC(N)N=O (computed, isolated molecules, 298.15 K, some bonds left out, from a machine-learned potential, ±1.9 kJ/mol)**

bond: radicals formed, bond dissociation enthalpy (kJ/mol)
- C-S: [CH3] (methyl radical) + NC(C[S]=O)N=O, 229.0
- C-C: [CH2]S(C)=O + N[CH]N=O, 242.8
- C-N: CS(=O)C[CH]N=O + [NH2] (amino radical), 248.1
- C-N: CS(=O)C[CH]N + [N]=O, 131.9
- C-H: [CH2]S(=O)CC(N)N=O + [H] (hydrogen atom), 425.8
- C-H: CS(=O)C[C](N)N=O + [H] (hydrogen atom), 253.3
- N-H: CS(=O)CC([NH])N=O + [H] (hydrogen atom), 424.4